Bond dissociation enthalpies (computed, isolated molecules, 298.15 K, from a machine-learned potential, ±0.5 kcal/mol)

**CCC(=O)C=CC1CC1**

bond	radicals formed	bond dissociation enthalpy (kcal/mol)
C-C	[CH3] (methyl radical) + [CH2]C(=O)C=CC1CC1	84.3
C-C	[CH2]C (ethyl radical) + O=[C]C=CC1CC1	82.9
C-C	CC[C]=O + [CH]=CC1CC1	96.3
C-C	[CH]=CC(=O)CC + [CH]1CC1	110.7
C-H	[CH2]CC(=O)C=CC1CC1 + [H] (hydrogen atom)	102.2
C-H	C[CH]C(=O)C=CC1CC1 + [H] (hydrogen atom)	90.9
C-H	CCC(=O)[C]=CC1CC1 + [H] (hydrogen atom)	110.1
C-H	CCC(=O)C=[C]C1CC1 + [H] (hydrogen atom)	106.2
C-H	CCC(=O)C=C[C]1CC1 + [H] (hydrogen atom)	91.8
C-H	CCC(=O)C=CC1[CH]C1 + [H] (hydrogen atom)	108.7

**CCC=CC(=O)CF**

bond	radicals formed	bond dissociation enthalpy (kcal/mol)
C-C	[CH3] (methyl radical) + [CH2]C=CC(=O)CF	71.9
C-C	[CH2]C (ethyl radical) + [CH]=CC(=O)CF	102.6
C-C	[CH]=CCC + O=[C]CF	98.7
C-C	CCC=C[C]=O + [CH2]F	82.4
C-F	[CH2]C(=O)C=CCC + [F] (fluorine atom)	104.1
C-H	[CH2]CC=CC(=O)CF + [H] (hydrogen atom)	102.1
C-H	C[CH]C=CC(=O)CF + [H] (hydrogen atom)	80.2
C-H	CC[C]=CC(=O)CF + [H] (hydrogen atom)	108.2
C-H	CCC=[C]C(=O)CF + [H] (hydrogen atom)	111.4
C-H	CCC=CC(=O)[CH]F + [H] (hydrogen atom)	90.6

**COC(=O)C=CC(C)=O**

bond	radicals formed	bond dissociation enthalpy (kcal/mol)
C-O	[CH3] (methyl radical) + CC(=O)C=CC([O])=O	88.8
C-O	C[O] (methoxy radical) + CC(=O)C=C[C]=O	100.7
C-C	CO[C]=O + [CH]=CC(C)=O	103.7
C-C	[CH]=CC(=O)OC + C[C]=O (acetyl radical)	95.7
C-C	COC(=O)C=C[C]=O + [CH3] (methyl radical)	74.9
C-H	[CH2]OC(=O)C=CC(C)=O + [H] (hydrogen atom)	99.2
C-H	COC(=O)[C]=CC(C)=O + [H] (hydrogen atom)	111.8
C-H	COC(=O)C=[C]C(C)=O + [H] (hydrogen atom)	109.5
C-H	[CH2]C(=O)C=CC(=O)OC + [H] (hydrogen atom)	95.5